Geometry, calculated (isolated molecules, Å, at the energy minimum)

16
C5H6ClNO3
H 0.532 0.312 -1.236
H -1.859 0.684 -1.294
H 3.158 0.696 -0.258
O -2.870 2.289 0.137
C -0.785 -0.305 0.294
O 1.593 -1.237 1.484
H -2.746 -0.648 -0.490
C -2.039 0.169 -0.357
C 2.968 -0.375 -0.237
O -3.118 0.722 1.621
C 1.633 -0.661 0.420
C 0.414 -0.167 -0.273
H 3.751 -0.890 0.307
N -2.738 1.147 0.543
H -0.871 -0.786 1.261
Cl 2.977 -0.949 -1.923
SMILES: O=C(/C=C/C[N+](=O)[O-])CCl

16
C5H6ClNO3
H -1.192 -0.165 1.691
C -0.305 -0.751 1.452
C -0.456 1.043 -2.676
Cl 1.000 0.499 -3.543
H 1.513 1.159 -0.817
N 0.162 -1.311 2.765
H -0.624 -1.598 0.855
C 0.755 0.076 0.806
H -0.414 2.129 -2.620
C -0.515 0.453 -1.281
H -1.330 0.727 -3.233
O -0.321 -2.379 3.097
O 0.949 -0.654 3.428
C 0.676 0.598 -0.424
H 1.642 0.251 1.400
O -1.540 -0.078 -0.898
SMILES: O=C(/C=C\C[N+](=O)[O-])CCl